# Enthalpies of isomers of C8H14F2O2Si, calculated (gas phase, 298.15 K, ±0.6 kcal/mol)

isomer: ΔH relative to the lowest isomer listed (kcal/mol)
- C[Si](C)(C)[C@H]1C(=O)OC[C@@H]1C(F)F: 0.0
- C[Si](C)(C)/C(O)=C/C(=O)CC(F)F: 14.1
- C[Si](C)(C)COC(=O)/C=C/C(F)F: 22.6
- C[Si](C)(C)C(=O)CCC(=O)C(F)F: 25.0